Computed bonds broken and formed (isolated molecules, 298.15 K, bond dissociation enthalpies in kcal/mol, machine-learned potential, ±0.5 kcal/mol)

COc1ccc(Br)cc1 + chlorine (ClCl) → ClCOc1ccc(Br)cc1 + hydrogen chloride (Cl); broken C-H in COc1ccc(Br)cc1 97.8, Cl-Cl in chlorine (ClCl) 57.8; formed C-Cl in ClCOc1ccc(Br)cc1 82.5, H-Cl in hydrogen chloride (Cl) 103.0; ΔH 155.6 - 185.5 = -29.9 kcal/mol